Computed bonds broken and formed (gas phase, 298.15 K, bond dissociation enthalpies in kJ/mol, ±2 kJ/mol)

CCC(CSC)C(=O)NCN + methane, C -> CCC(C)C(=O)NCN + dimethyl sulfide, CSC; broken C-C in CCC(CSC)C(=O)NCN 320, C-H in methane, C 438; formed C-C in CCC(C)C(=O)NCN 351, C-H in dimethyl sulfide, CSC 391; ΔH 758 - 742 = 16 kJ/mol